Reaction thermochemistry (calculated, gas phase, 298.15 K, ±1.8 to 5 kJ/mol)

reaction: type; ΔH (kJ/mol)
- c1ncc(C2CC2)s1 + ClCl → ClC1CC1c1cncs1 + Cl: chlorination of a saturated carbon; -114.5
- c1ncc(C2CC2)s1 + ClCl → ClC1(c2cncs2)CC1 + Cl: chlorination of a saturated carbon; -116.8
- c1ncc(C2CC2)s1 + ClCl → Clc1ncsc1C1CC1 + Cl: chlorination of the aromatic ring; -118.2
- c1ncc(C2CC2)s1 + O[N+](=O)[O-] → O=[N+]([O-])c1ncc(C2CC2)s1 + O: nitration of the aromatic ring with nitric acid; -102.1
- COC1(N)CCCOC1NO + ClCl → NC1(OCCl)CCCOC1NO + Cl: chlorination of a saturated carbon; -128.1
- COC1(N)CCCOC1NO + ClCl → COC1(N)CCC(Cl)OC1NO + Cl: chlorination of a saturated carbon; -136.7
- CN(C)CC(Cl)C(=O)O + CO → COC(=O)C(Cl)CN(C)C + O: esterification with methanol; -19.0
- CN(C)CC(Cl)C(=O)O → CN(C)C=CC(=O)O + Cl: loss of hydrogen chloride; 1.9
- CN(C)CC(Cl)C(=O)O + ClCl → CN(C)C(Cl)C(Cl)C(=O)O + Cl: chlorination of a saturated carbon; -134.0
- CN(C)CC(Cl)C(=O)O + C → CCN(C)C + O=C(O)CCl: exchange of groups with methane; 28.8
- Clc1nc(Cc2ccccc2)co1 + ClCl → Clc1nc(Cc2ccccc2Cl)co1 + Cl: chlorination of the aromatic ring; -126.9
- Clc1nc(Cc2ccccc2)co1 + C → Cc1ccccc1 + Cc1coc(Cl)n1: exchange of groups with methane; 7.2
- Clc1nc(Cc2ccccc2)co1 + ClCl → Clc1nc(Cc2ccccc2)c(Cl)o1 + Cl: chlorination of the aromatic ring; -107.4
- Clc1nc(Cc2ccccc2)co1 + O[N+](=O)[O-] → O=[N+]([O-])c1cccc(Cc2coc(Cl)n2)c1 + O: nitration of the aromatic ring with nitric acid; -129.5
- Nc1nc(Cl)c[nH]1 + ClCl → Nc1nc(Cl)c(Cl)[nH]1 + Cl: chlorination of the aromatic ring; -105.8
- Nc1nc(Cl)c[nH]1 + O[N+](=O)[O-] → Nc1nc(Cl)c([N+](=O)[O-])[nH]1 + O: nitration of the aromatic ring with nitric acid; -115.9
- O=CNC(=S)NCF + O → NC(=S)NCF + O=CO: hydrolysis of the C(=O)-N bond; 7.3
- O=CNC(=S)NCF + ClCl → O=CNC(=S)NC(F)Cl + Cl: chlorination of a saturated carbon; -118.9
- O=CNC(=S)NCF + OO → O=C(O)NC(=S)NCF + O: oxidation of the C(=O)-H group with hydrogen peroxide; -350.1
- CN(c1nnc2ncccc2n1)c1cccc2c1CCN2 + ClCl → CN(c1nnc2nc(Cl)ccc2n1)c1cccc2c1CCN2 + Cl: chlorination of the aromatic ring; -128.2
- CN(c1nnc2ncccc2n1)c1cccc2c1CCN2 + ClCl → CN(c1nnc2ncccc2n1)c1cccc2c1CC(Cl)N2 + Cl: chlorination of a saturated carbon; -147.8
- CN(c1nnc2ncccc2n1)c1cccc2c1CCN2 + O[N+](=O)[O-] → CN(c1nnc2ncc([N+](=O)[O-])cc2n1)c1cccc2c1CCN2 + O: nitration of the aromatic ring with nitric acid; -111.4
- CN(c1nnc2ncccc2n1)c1cccc2c1CCN2 + ClCl → CN(c1nnc2ncccc2n1)c1cccc2c1C(Cl)CN2 + Cl: chlorination of a saturated carbon; -128.1
- COC(C)(OC)c1ccccc1 + C → COC(C)OC + Cc1ccccc1: exchange of groups with methane; 23.9
- COC(C)(OC)c1ccccc1 + ClCl → COC(CCl)(OC)c1ccccc1 + Cl: chlorination of a saturated carbon; -113.2
- COC(C)(OC)c1ccccc1 + O[N+](=O)[O-] → COC(C)(OC)c1ccc([N+](=O)[O-])cc1 + O: nitration of the aromatic ring with nitric acid; -129.5
- COC(C)(OC)c1ccccc1 + C → CC + COC(OC)c1ccccc1: exchange of groups with methane; 29.0
- ClC=CC1CC1 + [H][H] → CCCC=CCl: opening of the three-membered ring with hydrogen; -147.2
- ClC=CC1CC1 + Br → ClC(Br)CC1CC1: addition of hydrogen bromide to the C=C bond; -56.4
- ClC=CC1CC1 + Br → ClCC(Br)C1CC1: addition of hydrogen bromide to the C=C bond; -70.3
- ClC=CC1CC1 + C → C=CCl + CC1CC1: exchange of groups with methane; 27.4
- O=C1CCC(CO)N1 + ClCl → O=C1CCC(C(O)Cl)N1 + Cl: chlorination of a saturated carbon; -144.5
- O=C1CCC(CO)N1 → C=C1CCC(=O)N1 + O: loss of water; 15.2
- O=C1CCC(CO)N1 → O=CC1CCC(=O)N1 + [H][H]: loss of hydrogen from the alcohol; 83.0
- O=C1CCC(CO)N1 + ClCl → O=C1CCC(Cl)(CO)N1 + Cl: chlorination of a saturated carbon; -148.7
- CCC1CC(C)C1 + [H][H] → CCCC(C)CC: opening of the four-membered ring with hydrogen; -132.5
- CCC1CC(C)C1 + C → CC + CC1CC(C)C1: exchange of groups with methane; 12.1
- CCC1CC(C)C1 + [H][H] → CCCCC(C)C: opening of the four-membered ring with hydrogen; -135.6
- CCC1CC(C)C1 + ClCl → CCC1CC(CCl)C1 + Cl: chlorination of a saturated carbon; -122.4
- CC(=O)OC=CCc1ccccc1 + O → CC(=O)O + OC=CCc1ccccc1: hydrolysis of the C(=O)-O bond; 1.4
- CC(=O)OC=CCc1ccccc1 + C → CC + O=COC=CCc1ccccc1: exchange of groups with methane; 43.4
- CC(=O)OC=CCc1ccccc1 + ClCl → CC(=O)OC=CCc1cccc(Cl)c1 + Cl: chlorination of the aromatic ring; -124.3
- CC(=O)OC=CCc1ccccc1 + O → CC(=O)OCC(O)Cc1ccccc1: addition of water to the C=C bond; -51.1